**Computed geometry (isolated molecules, Å, at the energy minimum)**

C=Cc1cc(C#N)c(C(C)=O)o1, C9H7NO2

19
C9H7NO2
C -1.678 3.226 0.468
C -0.563 2.898 -0.192
C -0.041 1.553 -0.274
C 1.060 1.043 -0.897
C 1.050 -0.356 -0.620
C 2.012 -1.302 -1.067
N 2.806 -2.058 -1.440
C -0.060 -0.598 0.154
C -0.637 -1.812 0.770
C 0.089 -3.109 0.548
O -1.656 -1.727 1.421
O -0.718 0.563 0.361
H -2.019 4.249 0.496
H -2.262 2.479 0.987
H 0.018 3.649 -0.709
H 1.786 1.584 -1.477
H 1.111 -3.047 0.920
H -0.448 -3.895 1.068
H 0.148 -3.339 -0.516

Rotational constants (GHz): 1.458, 0.729, 0.487

CC(C)(C)CO/C=C/S(C)(=O)=O, C8H16O3S

28
C8H16O3S
C 0.174 -2.804 -0.751
C 1.245 -1.738 -0.541
C 2.099 -1.606 -1.799
C 2.129 -2.107 0.647
C 0.593 -0.386 -0.302
O -0.218 -0.455 0.873
C -0.854 0.661 1.226
C -0.825 1.847 0.600
S -1.683 3.176 1.321
C -3.044 3.452 0.227
O -0.842 4.335 1.249
O -2.222 2.746 2.579
H 0.640 -3.769 -0.948
H -0.458 -2.902 0.130
H -0.461 -2.556 -1.603
H 1.491 -1.338 -2.665
H 2.872 -0.845 -1.675
H 2.593 -2.552 -2.017
H 2.626 -3.059 0.462
H 1.541 -2.199 1.559
H 2.899 -1.351 0.811
H -0.039 -0.108 -1.151
H 1.353 0.389 -0.160
H -1.430 0.537 2.133
H -0.257 2.076 -0.288
H -3.681 2.572 0.223
H -3.578 4.313 0.624
H -2.663 3.671 -0.766

Rotational constants (GHz): 2.041, 0.298, 0.294